Enthalpies of isomers (computed, gas phase, 298.15 K)

C11H11NO3 (±3 kJ/mol)

isomer	enthalpy above the lowest of these (kJ/mol)
CC(=O)Nc1cc2ccc(CO)cc2o1	0
N#CC[C@H](O)C(=O)COc1ccccc1	95
COc1ccc([C@H](O)C(=O)CC#N)cc1	96
C/C=C/C(=O)Cc1ccc([N+](=O)[O-])cc1	310
O=C(CC1CC1)c1cccc([N+](=O)[O-])c1	351

C8H13NOS (±0.9 kJ/mol)

isomer	enthalpy above the lowest of these (kJ/mol)
C1NC[C@H]2C[C@@H]3SCC[C@]23O1	0
C1NC[C@H]2C[C@H]3SCC[C@@]23O1	58
C1NC[C@H]2C[C@H]3SCC[C@]23O1	80
C1NC[C@H]2C[C@@H]3SCC[C@@]23O1	273

C10H14N2OS (±1 kJ/mol)

isomer	enthalpy above the lowest of these (kJ/mol)
CN(/C=C/[S@](C)=O)Cc1ccncc1	0
CN(/C=C\[S@](C)=O)Cc1ccncc1	15

C13H18N4S2 (±3 kJ/mol)

isomer	enthalpy above the lowest of these (kJ/mol)
C(=N\[C@]12Nc3ncsc3[C@H]1CCS2)/N1CCCCC1	0
C/C(=N\c1ccnc(C)c1)[C@H]1NCS[C@H]2SCN[C@@H]21	14

C5H7NO3S (±1.9 kJ/mol)

isomer	enthalpy above the lowest of these (kJ/mol)
NC(=O)/C=C/C(=O)OCS	0
CS(=O)(=O)C=C=CC(N)=O	154
CS(=O)(=O)/C=C/C=N/C=O	174
CS/C=C\[C@H](C=O)[N+](=O)[O-]	380
C[S@](=O)/C=C/C=C/[N+](=O)[O-]	451

C5H12O (±1.2 kJ/mol)

isomer	enthalpy above the lowest of these (kJ/mol)
CC(C)[C@H](C)O	0
CCC(O)CC	4
CCCCCO	22
COC(C)(C)C	36
CCCCOC	59

C15H13F3N2O3S (±4 kJ/mol)

isomer	enthalpy above the lowest of these (kJ/mol)
CS(=O)(=O)c1c(/C=C/c2cncnc2)cc(C(F)(F)F)cc1CO	0
CCOc1cc(O)c(C(F)(F)F)c2c(CNc3ccon3)scc12	84

C11H21OP (±1 kJ/mol)

isomer	enthalpy above the lowest of these (kJ/mol)
CP(C)[C@]12CCCCC[C@H]1COC2	0
CP(C)[C@]12CCCCC[C@@H]1COC2	11